**Computed tautomers (gas phase, 298.15 K, machine-learned potential, ±2 kJ/mol)**

tautomer A: tautomer B, ΔH (A to B) (kJ/mol), ΔG (A to B) (kJ/mol)
- Oc1cccc2cc(S)[nH]c12: Oc1cccc2c1N=C(S)C2, 12, 14
- Oc1cccc2cc(S)[nH]c12: Oc1cccc2c1NC(=S)C2, -8, -6
- CC1NC1C(N)=O: CC1NC1=C(N)O, 164, 162
- CC1NC1C(N)=O: CC1NC1C(=N)O, 54, 58
- CC(=O)OCC(=O)SCC(=O)O: C=C(O)OCC(=O)SCC(=O)O, 112, 117
- CC(=O)OCC(=O)SCC(=O)O: CC(=O)OC=C(O)SCC(=O)O, 65, 65
- CC(=O)OCC(=O)SCC(=O)O: CC(=O)OC=C(O)SC=C(O)O, 164, 167
- CC(=O)OCC(=O)SCC(=O)O: C=C(O)OC=C(O)SC=C(O)O, 264, 265
- NC(=O)c1ccncc1F: N=C(O)c1ccncc1F, 54, 55
- CC(=O)Nc1n[nH]c(C=O)c1NC(C)=O: C=C(O)Nc1n[nH]c(C=O)c1NC(=C)O, 215, 217
- CC(=O)Nc1n[nH]c(C=O)c1NC(C)=O: CC(=O)N=C1C(NC(C)=O)=NNC1C=O, 137, 139
- CC(=O)Nc1n[nH]c(C=O)c1NC(C)=O: C=C(O)N=C1C(=CO)NN=C1NC(=C)O, 283, 292
- CC(=O)OC[SiH2]C(C)=O: C=C(O)[SiH2]COC(C)=O, 21, 25
- CC(=O)OC[SiH2]C(C)=O: C=C(O)OC[SiH2]C(C)=O, 118, 122
- CC(=O)OC[SiH2]C(C)=O: C=C(O)OC[SiH2]C(=C)O, 144, 147